# Tautomeric equilibria (calculated, isolated molecules, 298.15 K, ±0.4 to 0.8 kcal/mol)

tautomer A: tautomer B | ΔH (A to B) (kcal/mol) | ΔG (A to B) (kcal/mol)
- Sc1cccc(C2CC2)n1: S=c1cccc(C2CC2)[nH]1 | 3.1 | 3.5
- Sc1cccc(C2CC2)n1: S=C1CC=CC(=C2CC2)N1 | 27.3 | 26.7
- Sc1cccc(C2CC2)n1: SC1=CC=CC(=C2CC2)N1 | 36.1 | 34.8
- Sc1cccc(C2CC2)n1: SC1=NC(=C2CC2)C=CC1 | 35.6 | 34.8
- CC(=O)c1cc[nH]n1: C=C(O)C1C=CN=N1 | 43.0 | 43.5
- CC(=O)c1cc[nH]n1: C=C(O)c1ccn[nH]1 | 12.4 | 13.0
- CC(=O)c1cc[nH]n1: CC(=O)c1ccn[nH]1 | -0.7 | -0.6
- CC(=O)c1cc[nH]n1: C=C(O)c1cc[nH]n1 | 10.4 | 11.3
- C=CC=C(CC(=O)O)C(=O)c1ccncc1: C=CC=C(C=C(O)O)C(=O)c1ccncc1 | 16.5 | 16.5
- C=CC=C(CC(=O)O)C(=O)c1ccncc1: CC=CC(=CC(=O)O)C(=O)c1ccncc1 | 0.1 | -0.8
- C(Cc1nnn[nH]1)CC1CN1: C(Cc1nn[nH]n1)CC1CN1 | 2.5 | 2.1
- C#CC(CC1CC1)C(=O)NCC(=O)OC: C#CC(CC1CC1)=C(O)NCC(=O)OC | 19.0 | 19.3
- C#CC(CC1CC1)C(=O)NCC(=O)OC: C#CC(CC1CC1)C(O)=NC=C(O)OC | 34.3 | 35.0
- C#CC(CC1CC1)C(=O)NCC(=O)OC: C#CC(CC1CC1)C(O)=NCC(=O)OC | 16.1 | 17.0
- C#CC(CC1CC1)C(=O)NCC(=O)OC: C#CC(CC1CC1)C(=O)NC=C(O)OC | 23.1 | 23.6
- CC(NO)c1cnc[nH]1: CC(NO)c1c[nH]cn1 | 0.8 | 0.6
- N#Cc1cocc1O: N#CC1=COCC1=O | -3.0 | -3.0
- O=C(Nc1ncsn1)c1ccc2c(c1)CCNC2: O=C(N=c1ncs[nH]1)c1ccc2c(c1)CCNC2 | 10.9 | 11.4
- O=C(Nc1ncsn1)c1ccc2c(c1)CCNC2: OC(=Nc1ncsn1)c1ccc2c(c1)CCNC2 | 2.4 | 3.1
- COC(S)NC(=O)c1ccccc1: COC(S)N=C(O)c1ccccc1 | 9.5 | 10.1
- O=C1CC(C(F)(F)F)CN1Br: OC1=CC(C(F)(F)F)CN1Br | 20.9 | 21.0
- C#CC1(NC(=O)c2ccccn2)CCCS1: C#CC1(N=C(O)c2ccccn2)CCCS1 | 10.6 | 10.9
- Cc1ccc(C2COC(=O)C2C(C)(C)C)cc1: Cc1ccc(C2COC(O)=C2C(C)(C)C)cc1 | 23.7 | 23.2